**Computed reaction enthalpies from bond strengths (isolated molecules, 298.15 K, bond dissociation enthalpies in kJ/mol, ±2 kJ/mol)**

FN1CCCCC1 + bromine, BrBr → hydrogen bromide, Br + FN1CCC(Br)CC1: ΔH -55 kJ/mol
  broken: H-C in FN1CCCCC1 416, Br-Br in bromine, BrBr 192
  formed: H-Br in hydrogen bromide, Br 365, C-Br in FN1CCC(Br)CC1 298

N#CC1CCN(C#N)CC1 + water, O → N#CO + N#CC1CCNCC1: ΔH 65 kJ/mol
  broken: C-N in N#CC1CCN(C#N)CC1 462, O-H in water, O 496
  formed: C-O in N#CO 492, N-H in N#CC1CCNCC1 401

N#CC1CCN(C(N)=O)CC1 + ammonia, N → N#CN + NC(=O)N1CCCCC1: ΔH 45 kJ/mol
  broken: C-C in N#CC1CCN(C(N)=O)CC1 499, N-H in ammonia, N 449
  formed: C-N in N#CN 489, C-H in NC(=O)N1CCCCC1 414

N#CC1CCN(C2CC2)CC1 + chlorine, ClCl → N#CC1CCN(C2CC2)CC1Cl + hydrogen chloride, Cl: ΔH -122 kJ/mol
  broken: C-H in N#CC1CCN(C2CC2)CC1 426, Cl-Cl in chlorine, ClCl 242
  formed: C-Cl in N#CC1CCN(C2CC2)CC1Cl 359, H-Cl in hydrogen chloride, Cl 431